Calculated bonds broken and formed (gas phase, 298.15 K, bond dissociation enthalpies in kJ/mol, from a machine-learned potential, ±2 kJ/mol)

C#CC(CC(C)=O)C(=O)NCS + N -> C#CN + CC(=O)CCC(=O)NCS
Broken: C-C in C#CC(CC(C)=O)C(=O)NCS 496, N-H in N 449
Formed: C-N in C#CN 505, C-H in CC(=O)CCC(=O)NCS 399
ΔH = 945 - 904 = 41 kJ/mol

CC(=O)CCC[N+](=O)[O-] + ClCl -> CC(=O)CCC(Cl)[N+](=O)[O-] + Cl
Broken: C-H in CC(=O)CCC[N+](=O)[O-] 409, Cl-Cl in ClCl 242
Formed: C-Cl in CC(=O)CCC(Cl)[N+](=O)[O-] 326, H-Cl in Cl 431
ΔH = 651 - 757 = -106 kJ/mol